## Computed proton affinities of O=[N+]([O-])c1csc(S)n1 (gas phase, 298.15 K, ±0.02 eV)

| ion formed | atom | proton affinity (eV) |
| --- | --- | --- |
| O=[N+]([O-])c1csc(S)[nH+]1 | N | 8.820 |
| O=[N+]([O-])c1csc([SH2+])n1 | S | 7.290 |